Bond strengths (calculated, isolated molecules, 298.15 K, ±2 kJ/mol)

c1cc2c(o1)CSCC2:

{"bond": "C-H", "radicals_formed": "[CH]1SCCc2ccoc21 + [H]", "bond_dissociation_enthalpy_kj_per_mol": 336.5}
{"bond": "C-H", "radicals_formed": "[CH]1CSCc2occc21 + [H]", "bond_dissociation_enthalpy_kj_per_mol": 371.5}
{"bond": "C-H", "radicals_formed": "[CH]1Cc2ccoc2CS1 + [H]", "bond_dissociation_enthalpy_kj_per_mol": 392.3}
{"bond": "C-H", "radicals_formed": "[c]1coc2c1CCSC2 + [H]", "bond_dissociation_enthalpy_kj_per_mol": 500.4}
{"bond": "C-H", "radicals_formed": "[c]1cc2c(o1)CSCC2 + [H]", "bond_dissociation_enthalpy_kj_per_mol": 500.5}

C=C(C1CC1)[N+](=O)[O-]:

{"bond": "C-N", "radicals_formed": "C=[C]C1CC1 + O=[N+][O-]", "bond_dissociation_enthalpy_kj_per_mol": 286.4}
{"bond": "C-H", "radicals_formed": "C=C([C]1CC1)[N+](=O)[O-] + [H]", "bond_dissociation_enthalpy_kj_per_mol": 405.1}
{"bond": "C-H", "radicals_formed": "C=C(C1[CH]C1)[N+](=O)[O-] + [H]", "bond_dissociation_enthalpy_kj_per_mol": 455.5}
{"bond": "C-H", "radicals_formed": "[CH]=C(C1CC1)[N+](=O)[O-] + [H]", "bond_dissociation_enthalpy_kj_per_mol": 474.9}
{"bond": "C-C", "radicals_formed": "C=[C][N+](=O)[O-] + [CH]1CC1", "bond_dissociation_enthalpy_kj_per_mol": 491.3}

CSCC=CC(=O)CO:

{"bond": "C-S", "radicals_formed": "C[S] + [CH2]C=CC(=O)CO", "bond_dissociation_enthalpy_kj_per_mol": 235.2}
{"bond": "C-S", "radicals_formed": "[CH3] + O=C(C=CC[S])CO", "bond_dissociation_enthalpy_kj_per_mol": 315.3}
{"bond": "C-H", "radicals_formed": "CS[CH]C=CC(=O)CO + [H]", "bond_dissociation_enthalpy_kj_per_mol": 326.7}
{"bond": "C-H", "radicals_formed": "CSCC=CC(=O)[CH]O + [H]", "bond_dissociation_enthalpy_kj_per_mol": 334.2}
{"bond": "C-C", "radicals_formed": "CSCC=C[C]=O + [CH2]O", "bond_dissociation_enthalpy_kj_per_mol": 344.1}
{"bond": "C-O", "radicals_formed": "[CH2]C(=O)C=CCSC + [OH]", "bond_dissociation_enthalpy_kj_per_mol": 378.7}
{"bond": "C-H", "radicals_formed": "[CH2]SCC=CC(=O)CO + [H]", "bond_dissociation_enthalpy_kj_per_mol": 395.5}
{"bond": "C-C", "radicals_formed": "[CH2]SC + [CH]=CC(=O)CO", "bond_dissociation_enthalpy_kj_per_mol": 396.5}
{"bond": "C-C", "radicals_formed": "[CH]=CCSC + O=[C]CO", "bond_dissociation_enthalpy_kj_per_mol": 416.8}
{"bond": "O-H", "radicals_formed": "CSCC=CC(=O)C[O] + [H]", "bond_dissociation_enthalpy_kj_per_mol": 452.8}
{"bond": "C-H", "radicals_formed": "CSC[C]=CC(=O)CO + [H]", "bond_dissociation_enthalpy_kj_per_mol": 455.0}
{"bond": "C-H", "radicals_formed": "CSCC=[C]C(=O)CO + [H]", "bond_dissociation_enthalpy_kj_per_mol": 457.7}

C#CC1CCSCC1:

{"bond": "C-H", "radicals_formed": "C#C[C]1CCSCC1 + [H]", "bond_dissociation_enthalpy_kj_per_mol": 365.0}
{"bond": "C-H", "radicals_formed": "C#CC1C[CH]SCC1 + [H]", "bond_dissociation_enthalpy_kj_per_mol": 390.7}
{"bond": "C-H", "radicals_formed": "C#CC1[CH]CSCC1 + [H]", "bond_dissociation_enthalpy_kj_per_mol": 415.2}
{"bond": "C-C", "radicals_formed": "[C]#C + [CH]1CCSCC1", "bond_dissociation_enthalpy_kj_per_mol": 519.7}
{"bond": "C-H", "radicals_formed": "[C]#CC1CCSCC1 + [H]", "bond_dissociation_enthalpy_kj_per_mol": 556.3}

C=COc1ccccc1:

{"bond": "C-O", "radicals_formed": "C=C[O] + [c]1ccccc1", "bond_dissociation_enthalpy_kj_per_mol": 330.5}
{"bond": "C-O", "radicals_formed": "[CH]=C + [O]c1ccccc1", "bond_dissociation_enthalpy_kj_per_mol": 332.2}
{"bond": "C-H", "radicals_formed": "C=[C]Oc1ccccc1 + [H]", "bond_dissociation_enthalpy_kj_per_mol": 454.2}
{"bond": "C-H", "radicals_formed": "C=COc1c[c]ccc1 + [H]", "bond_dissociation_enthalpy_kj_per_mol": 471.1}
{"bond": "C-H", "radicals_formed": "C=COc1[c]cccc1 + [H]", "bond_dissociation_enthalpy_kj_per_mol": 472.8}
{"bond": "C-H", "radicals_formed": "C=COc1cc[c]cc1 + [H]", "bond_dissociation_enthalpy_kj_per_mol": 475.3}
{"bond": "C-H", "radicals_formed": "[CH]=COc1ccccc1 + [H]", "bond_dissociation_enthalpy_kj_per_mol": 478.1}

O=C(Cl)CC(F)(F)F:

{"bond": "C-Cl", "radicals_formed": "O=[C]CC(F)(F)F + [Cl]", "bond_dissociation_enthalpy_kj_per_mol": 346.7}
{"bond": "C-C", "radicals_formed": "O=[C]Cl + [CH2]C(F)(F)F", "bond_dissociation_enthalpy_kj_per_mol": 352.2}
{"bond": "C-C", "radicals_formed": "[CH2]C(=O)Cl + F[C](F)F", "bond_dissociation_enthalpy_kj_per_mol": 381.5}
{"bond": "C-H", "radicals_formed": "O=C(Cl)[CH]C(F)(F)F + [H]", "bond_dissociation_enthalpy_kj_per_mol": 417.3}
{"bond": "C-F", "radicals_formed": "O=C(Cl)C[C](F)F + [F]", "bond_dissociation_enthalpy_kj_per_mol": 526.7}

C=CCOC=CC1CO1:

{"bond": "C-O", "radicals_formed": "[CH2]C=C + [O]C=CC1CO1", "bond_dissociation_enthalpy_kj_per_mol": 198.8}
{"bond": "C-H", "radicals_formed": "C=C[CH]OC=CC1CO1 + [H]", "bond_dissociation_enthalpy_kj_per_mol": 343.3}
{"bond": "C-H", "radicals_formed": "C=CCOC=C[C]1CO1 + [H]", "bond_dissociation_enthalpy_kj_per_mol": 400.3}
{"bond": "C-C", "radicals_formed": "[CH]=C + [CH2]OC=CC1CO1", "bond_dissociation_enthalpy_kj_per_mol": 410.6}
{"bond": "C-O", "radicals_formed": "C=CC[O] + [CH]=CC1CO1", "bond_dissociation_enthalpy_kj_per_mol": 422.6}
{"bond": "C-H", "radicals_formed": "C=CCOC=CC1[CH]O1 + [H]", "bond_dissociation_enthalpy_kj_per_mol": 432.7}
{"bond": "C-C", "radicals_formed": "[CH]=COCC=C + [CH]1CO1", "bond_dissociation_enthalpy_kj_per_mol": 451.9}
{"bond": "C-H", "radicals_formed": "C=[C]COC=CC1CO1 + [H]", "bond_dissociation_enthalpy_kj_per_mol": 455.5}
{"bond": "C-H", "radicals_formed": "C=CCO[C]=CC1CO1 + [H]", "bond_dissociation_enthalpy_kj_per_mol": 456.8}
{"bond": "C-H", "radicals_formed": "C=CCOC=[C]C1CO1 + [H]", "bond_dissociation_enthalpy_kj_per_mol": 463.3}
{"bond": "C-H", "radicals_formed": "[CH]=CCOC=CC1CO1 + [H]", "bond_dissociation_enthalpy_kj_per_mol": 466.6}

O=CC1CCC(Cl)C1:

{"bond": "C-C", "radicals_formed": "[CH]=O + ClC1C[CH]CC1", "bond_dissociation_enthalpy_kj_per_mol": 338.3}
{"bond": "C-Cl", "radicals_formed": "O=CC1C[CH]CC1 + [Cl]", "bond_dissociation_enthalpy_kj_per_mol": 350.1}
{"bond": "C-H", "radicals_formed": "O=C[C]1CCC(Cl)C1 + [H]", "bond_dissociation_enthalpy_kj_per_mol": 362.6}
{"bond": "C-H", "radicals_formed": "O=[C]C1CCC(Cl)C1 + [H]", "bond_dissociation_enthalpy_kj_per_mol": 375.5}
{"bond": "C-H", "radicals_formed": "O=CC1CC[C](Cl)C1 + [H]", "bond_dissociation_enthalpy_kj_per_mol": 401.4}
{"bond": "C-H", "radicals_formed": "O=CC1[CH]C(Cl)CC1 + [H]", "bond_dissociation_enthalpy_kj_per_mol": 405.0}
{"bond": "C-H", "radicals_formed": "O=CC1C[CH]C(Cl)C1 + [H]", "bond_dissociation_enthalpy_kj_per_mol": 405.8}
{"bond": "C-H", "radicals_formed": "O=CC1[CH]CC(Cl)C1 + [H]", "bond_dissociation_enthalpy_kj_per_mol": 408.8}